Conformers, computed (gas phase, atoms numbered as in the SMILES, hydrogens last, machine-learned potential, ±0.1 kcal/mol)

C#C/C=C\C(=C)[C@@H]1CO1

conformer: shape, energy above the lowest (kcal/mol)
- 1: C3-C4-C5-C6 -173°; C4-C5-C7-C8 -104°, 0.00
- 2: C3-C4-C5-C6 31°; C4-C5-C7-C8 35°, 1.10
- 3: C3-C4-C5-C6 19°; C4-C5-C7-C8 -107°, 2.17
- 4: C3-C4-C5-C6 -176°; C4-C5-C7-C8 146°, 2.63
- 5: C3-C4-C5-C6 -28°; C4-C5-C7-C8 131°, 3.34

17
C#C/C=C\C(=C)[C@@H]1CO1 conformer 1, 0.00 kcal/mol
C -2.457 -0.622 1.596
C -1.604 0.230 1.507
C -0.637 1.274 1.495
C 0.382 1.439 0.628
C 0.759 0.617 -0.517
C 1.902 0.875 -1.172
C -0.125 -0.493 -0.962
C 0.202 -1.888 -0.668
O 0.397 -1.346 -1.977
H -3.198 -1.381 1.652
H -0.742 2.002 2.289
H 1.028 2.291 0.803
H 2.549 1.681 -0.854
H 2.195 0.278 -2.022
H -1.171 -0.243 -1.090
H -0.595 -2.615 -0.584
H 1.114 -2.100 -0.125

17
C#C/C=C\C(=C)[C@@H]1CO1 conformer 2, 1.10 kcal/mol
C -1.805 -1.105 -2.820
C -1.425 -1.324 -1.694
C -0.995 -1.664 -0.381
C -0.417 -0.836 0.510
C -0.120 0.590 0.350
C -0.843 1.438 -0.394
C 1.053 1.107 1.101
C 2.250 0.293 1.322
O 1.318 0.517 2.380
H -2.133 -0.892 -3.807
H -1.144 -2.697 -0.094
H -0.112 -1.264 1.457
H -1.703 1.111 -0.957
H -0.576 2.485 -0.441
H 1.171 2.184 1.082
H 2.271 -0.721 0.939
H 3.209 0.780 1.445

17
C#C/C=C\C(=C)[C@@H]1CO1 conformer 3, 2.17 kcal/mol
C -2.458 1.516 -2.314
C -1.565 0.711 -2.187
C -0.524 -0.254 -2.122
C 0.251 -0.532 -1.055
C 0.226 0.056 0.285
C -0.796 0.729 0.831
C 1.472 -0.187 1.069
C 1.494 -1.140 2.184
O 1.498 0.270 2.412
H -3.238 2.230 -2.407
H -0.344 -0.805 -3.036
H 1.018 -1.283 -1.214
H -1.719 0.884 0.297
H -0.698 1.117 1.834
H 2.401 -0.028 0.531
H 2.414 -1.648 2.443
H 0.569 -1.637 2.449

17
C#C/C=C\C(=C)[C@@H]1CO1 conformer 4, 2.63 kcal/mol
C -2.611 1.629 -0.584
C -1.748 1.555 0.258
C -0.776 1.550 1.296
C 0.271 0.714 1.440
C 0.692 -0.394 0.588
C 1.738 -1.146 0.965
C -0.052 -0.700 -0.665
C 0.629 -1.206 -1.854
O 0.203 0.157 -1.785
H -3.347 1.679 -1.347
H -0.913 2.310 2.054
H 0.894 0.873 2.312
H 2.072 -1.986 0.375
H 2.272 -0.932 1.881
H -1.103 -0.935 -0.541
H 0.078 -1.819 -2.557
H 1.702 -1.348 -1.836

CC(=O)c1nsc([N+](=O)[O-])n1

- 1: C1-C2-C4-N5 0°; S6-C7-N8-O9 0°, 0.00
- 2: C1-C2-C4-N5 179°; S6-C7-N8-O9 -180°, 0.19

14
CC(=O)c1nsc([N+](=O)[O-])n1 conformer 1, 0.00 kcal/mol
C 0.937 -0.682 -2.505
C 0.453 -1.158 -1.168
O 0.363 -2.320 -0.856
C 0.065 -0.093 -0.176
N 0.158 1.184 -0.501
S -0.328 2.087 0.776
C -0.633 0.676 1.683
N -1.138 0.762 3.051
O -1.307 1.908 3.456
O -1.345 -0.265 3.657
N -0.386 -0.431 1.070
H 0.171 -0.075 -2.987
H 1.813 -0.047 -2.382
H 1.177 -1.545 -3.116

14
CC(=O)c1nsc([N+](=O)[O-])n1 conformer 2, 0.19 kcal/mol
C 2.284 0.229 0.757
C 1.134 1.164 0.986
O 1.214 2.198 1.602
C -0.189 0.750 0.391
N -1.266 1.498 0.547
S -2.514 0.772 -0.215
C -1.515 -0.513 -0.710
N -2.034 -1.620 -1.507
O -1.274 -2.510 -1.821
O -3.225 -1.531 -1.785
N -0.285 -0.413 -0.323
H 2.047 -0.758 1.153
H 2.454 0.102 -0.312
H 3.168 0.632 1.239